Computed enthalpies of isomers of C5H12FN3O (isolated molecules, 298.15 K, ±0.02 eV)

isomer                         enthalpy above the lowest of these (eV)
NC[C@@H](N)C(=O)NCCF           0.000
NCC[C@@H](F)C(=O)NCN           0.015
CN(C)CNC(=O)[C@@H](N)F         0.350
CN(C)[C@@H](N)C(=O)NCF         0.358
N[C@@H]1C[C@@H](F)NC[C@@H]1NO  1.788